Geometry, calculated (gas phase, Å, at the energy minimum)

22
C7H10N2O3
H 2.2612 -0.5573 -1.9507
H 0.9833 0.5351 -2.5289
H 2.0477 0.9287 2.5208
H -3.4040 -0.6073 -1.1127
C 2.4632 1.3903 1.6282
C -3.1048 -0.5158 0.9639
O 2.7977 -0.6957 0.5070
N 0.3617 -1.0322 -1.3390
N 1.6451 0.8848 -0.6115
H -3.2678 0.5665 2.9476
C -3.0107 -1.2256 -0.3095
C 1.3485 -0.0366 -1.6828
C 2.3214 0.4267 0.4801
H 1.9711 2.3427 1.4468
C -3.1910 0.0561 2.0200
O -1.3395 0.4779 -1.4508
O -1.6630 -1.6022 -0.6071
C -0.9160 -0.6150 -1.1508
H 1.0637 1.6987 -0.5189
H 0.6700 -1.8202 -0.7946
H -3.5605 -2.1608 -0.2614
H 3.5226 1.5612 1.8045
SMILES: C#CCOC(=O)NCNC(C)=O